Enthalpies of homolysis, calculated (gas phase, 298.15 K, machine-learned potential, ±0.5 kcal/mol):

**CNc1coc(OC)c1**

{"bond": "C-H", "radicals_formed": "CNc1[c]c(OC)oc1 + [H] (hydrogen atom)", "enthalpy_of_homolysis_kcal_per_mol": 120.9}
{"bond": "C-H", "radicals_formed": "CNc1[c]oc(OC)c1 + [H] (hydrogen atom)", "enthalpy_of_homolysis_kcal_per_mol": 112.5}
{"bond": "C-O", "radicals_formed": "CNc1c[c]oc1 + C[O] (methoxy radical)", "enthalpy_of_homolysis_kcal_per_mol": 108.9}
{"bond": "C-N", "radicals_formed": "C[NH] + COc1c[c]co1", "enthalpy_of_homolysis_kcal_per_mol": 104.5}
{"bond": "C-H", "radicals_formed": "[CH2]Oc1cc(NC)co1 + [H] (hydrogen atom)", "enthalpy_of_homolysis_kcal_per_mol": 98.9}
{"bond": "C-H", "radicals_formed": "[CH2]Nc1coc(OC)c1 + [H] (hydrogen atom)", "enthalpy_of_homolysis_kcal_per_mol": 92.6}
{"bond": "N-H", "radicals_formed": "C[N]c1coc(OC)c1 + [H] (hydrogen atom)", "enthalpy_of_homolysis_kcal_per_mol": 83.4}
{"bond": "C-N", "radicals_formed": "[CH3] (methyl radical) + COc1cc([NH])co1", "enthalpy_of_homolysis_kcal_per_mol": 67.4}
{"bond": "C-O", "radicals_formed": "CNc1coc([O])c1 + [CH3] (methyl radical)", "enthalpy_of_homolysis_kcal_per_mol": 42.3}

**CNc1csc(Cl)c1**

{"bond": "C-H", "radicals_formed": "CNc1[c]c(Cl)sc1 + [H] (hydrogen atom)", "enthalpy_of_homolysis_kcal_per_mol": 117.1}
{"bond": "C-H", "radicals_formed": "CNc1[c]sc(Cl)c1 + [H] (hydrogen atom)", "enthalpy_of_homolysis_kcal_per_mol": 113.7}
{"bond": "C-N", "radicals_formed": "C[NH] + Clc1c[c]cs1", "enthalpy_of_homolysis_kcal_per_mol": 101.9}
{"bond": "C-Cl", "radicals_formed": "CNc1c[c]sc1 + [Cl] (chlorine atom)", "enthalpy_of_homolysis_kcal_per_mol": 97.9}
{"bond": "C-H", "radicals_formed": "[CH2]Nc1csc(Cl)c1 + [H] (hydrogen atom)", "enthalpy_of_homolysis_kcal_per_mol": 92.2}
{"bond": "N-H", "radicals_formed": "C[N]c1csc(Cl)c1 + [H] (hydrogen atom)", "enthalpy_of_homolysis_kcal_per_mol": 86.1}
{"bond": "C-N", "radicals_formed": "[CH3] (methyl radical) + [NH]c1csc(Cl)c1", "enthalpy_of_homolysis_kcal_per_mol": 70.3}

**CNc1csc(NN)c1**

{"bond": "C-H", "radicals_formed": "CNc1[c]c(NN)sc1 + [H] (hydrogen atom)", "enthalpy_of_homolysis_kcal_per_mol": 116.0}
{"bond": "C-H", "radicals_formed": "CNc1[c]sc(NN)c1 + [H] (hydrogen atom)", "enthalpy_of_homolysis_kcal_per_mol": 110.5}
{"bond": "C-N", "radicals_formed": "C[NH] + NNc1c[c]cs1", "enthalpy_of_homolysis_kcal_per_mol": 101.7}
{"bond": "C-H", "radicals_formed": "[CH2]Nc1csc(NN)c1 + [H] (hydrogen atom)", "enthalpy_of_homolysis_kcal_per_mol": 92.1}
{"bond": "C-N", "radicals_formed": "CNc1c[c]sc1 + [NH]N", "enthalpy_of_homolysis_kcal_per_mol": 85.7}
{"bond": "N-H", "radicals_formed": "C[N]c1csc(NN)c1 + [H] (hydrogen atom)", "enthalpy_of_homolysis_kcal_per_mol": 84.5}
{"bond": "N-H", "radicals_formed": "CNc1csc(N[NH])c1 + [H] (hydrogen atom)", "enthalpy_of_homolysis_kcal_per_mol": 81.0}
{"bond": "N-H", "radicals_formed": "CNc1csc([N]N)c1 + [H] (hydrogen atom)", "enthalpy_of_homolysis_kcal_per_mol": 70.0}
{"bond": "C-N", "radicals_formed": "[CH3] (methyl radical) + [NH]c1csc(NN)c1", "enthalpy_of_homolysis_kcal_per_mol": 68.0}
{"bond": "N-N", "radicals_formed": "CNc1csc([NH])c1 + [NH2] (amino radical)", "enthalpy_of_homolysis_kcal_per_mol": 44.2}

**CNc1cscc1C**

{"bond": "C-H", "radicals_formed": "CNc1[c]scc1C + [H] (hydrogen atom)", "enthalpy_of_homolysis_kcal_per_mol": 118.3}
{"bond": "C-H", "radicals_formed": "CNc1cs[c]c1C + [H] (hydrogen atom)", "enthalpy_of_homolysis_kcal_per_mol": 117.4}
{"bond": "C-C", "radicals_formed": "CNc1[c]csc1 + [CH3] (methyl radical)", "enthalpy_of_homolysis_kcal_per_mol": 106.8}
{"bond": "C-N", "radicals_formed": "C[NH] + Cc1[c]csc1", "enthalpy_of_homolysis_kcal_per_mol": 102.1}
{"bond": "C-H", "radicals_formed": "[CH2]Nc1cscc1C + [H] (hydrogen atom)", "enthalpy_of_homolysis_kcal_per_mol": 92.0}
{"bond": "C-H", "radicals_formed": "[CH2]c1cscc1NC + [H] (hydrogen atom)", "enthalpy_of_homolysis_kcal_per_mol": 89.6}
{"bond": "N-H", "radicals_formed": "C[N]c1cscc1C + [H] (hydrogen atom)", "enthalpy_of_homolysis_kcal_per_mol": 85.2}
{"bond": "C-N", "radicals_formed": "[CH3] (methyl radical) + Cc1cscc1[NH]", "enthalpy_of_homolysis_kcal_per_mol": 69.3}